Calculated bond dissociation enthalpies (isolated molecules, 298.15 K, ±0.4 kcal/mol)

C=CPCS:

bond  radicals formed                     bond dissociation enthalpy (kcal/mol)
C-P   C=C[PH] + [CH2]S                    61.0
C-S   [CH2]PC=C + sulfanyl radical, [SH]  70.1
P-H   C=C[P]CS + hydrogen atom, [H]       76.1
C-P   vinyl radical, [CH]=C + [PH]CS      82.7
S-H   C=CPC[S] + hydrogen atom, [H]       84.5
C-H   C=CP[CH]S + hydrogen atom, [H]      89.8
C-H   C=[C]PCS + hydrogen atom, [H]       102.2
C-H   [CH]=CPCS + hydrogen atom, [H]      109.4

CC#CPC:

bond  radicals formed                   bond dissociation enthalpy (kcal/mol)
C-P   CC#C[PH] + methyl radical, [CH3]  68.3
P-H   CC#C[P]C + hydrogen atom, [H]     75.9
C-H   [CH2]C#CPC + hydrogen atom, [H]   89.4
C-H   [CH2]PC#CC + hydrogen atom, [H]   98.8
C-P   [C]#CC + C[PH]                    109.4
C-C   methyl radical, [CH3] + [C]#CPC   119.8

CC#CPCOC(C)=O:

bond  radicals formed                         bond dissociation enthalpy (kcal/mol)
C-P   CC#C[PH] + [CH2]OC(C)=O                 64.7
P-H   CC#C[P]COC(C)=O + hydrogen atom, [H]    76.8
C-O   [CH2]PC#CC + CC([O])=O                  83.0
C-H   [CH2]C#CPCOC(C)=O + hydrogen atom, [H]  89.6
C-O   CC#CPC[O] + acetyl radical, C[C]=O      93.2
C-C   CC#CPCO[C]=O + methyl radical, [CH3]    93.9
C-H   CC#CP[CH]OC(C)=O + hydrogen atom, [H]   95.9
C-H   [CH2]C(=O)OCPC#CC + hydrogen atom, [H]  98.5
C-P   [C]#CC + CC(=O)OC[PH]                   110.4
C-C   methyl radical, [CH3] + [C]#CPCOC(C)=O  121.4

CC(=O)CCP:

bond  radicals formed                     bond dissociation enthalpy (kcal/mol)
C-P   [CH2]CC(C)=O + [PH2]                70.6
C-C   [CH2]C(C)=O + [CH2]P                79.9
C-C   acetyl radical, C[C]=O + [CH2]CP    81.7
P-H   CC(=O)CC[PH] + hydrogen atom, [H]   81.8
C-C   methyl radical, [CH3] + O=[C]CCP    84.4
C-H   CC(=O)[CH]CP + hydrogen atom, [H]   89.1
C-H   [CH2]C(=O)CCP + hydrogen atom, [H]  96.4
C-H   CC(=O)C[CH]P + hydrogen atom, [H]   96.8